Reaction energies (calculated, isolated molecules, 298.15 K, from a machine-learned potential, ±0.02 eV)

reaction,heat of reaction (eV),ΔG (eV),log10 K
OB(O)OC(Cl)C(F)F + Cl → OB(O)OCC(F)F + ClCl,1.232,1.204,-20.4
CCOB(O)O + FCF → OB(O)OCC(F)F + C,-0.282,-0.203,3.4
CC(F)F + COB(O)O → OB(O)OCC(F)F + C,-0.092,0.019,-0.3
OB(O)OCC(F)(F)Cl + Cl → OB(O)OCC(F)F + ClCl,1.295,1.257,-21.3
CN + N#CCCC(=O)O → CNC(=O)CCC#N + O,-0.301,-0.288,4.9
CCCC#N + CNC=O → CNC(=O)CCC#N + C,-0.350,-0.283,4.8
CNC(=O)CCC(N)=O → CNC(=O)CCC#N + O,0.850,0.317,-5.4
CNC(=O)CC(Cl)C#N + Cl → CNC(=O)CCC#N + ClCl,1.033,0.985,-16.7
CNC(=O)C(Cl)CC#N + Cl → CNC(=O)CCC#N + ClCl,1.202,1.143,-19.3
C#N + CCCC(=O)NC → CNC(=O)CCC#N + C,-0.420,-0.417,7.0
N#CCN + O=C(O)NCO → N#CCNC(=O)NCO + O,-0.078,-0.017,0.3
N#CCNC(=O)NC(O)Cl + Cl → N#CCNC(=O)NCO + ClCl,1.278,1.266,-21.4
CC#N + CNC(=O)NCO → N#CCNC(=O)NCO + C,0.050,0.115,-1.9
N#CCNC(=O)O + NCO → N#CCNC(=O)NCO + O,-0.216,-0.139,2.4
N#CC(Cl)NC(=O)NCO + Cl → N#CCNC(=O)NCO + ClCl,1.116,1.092,-18.5
NC(=O)CNC(=O)NCO → N#CCNC(=O)NCO + O,0.991,0.479,-8.1
N#CCNC(=O)NC=O + [H][H] → N#CCNC(=O)NCO,-0.269,0.096,-1.6
C#N + CCNC(=O)NCO → N#CCNC(=O)NCO + C,-0.208,-0.191,3.2
CS(=O)(=O)CN=NCCl + Cl → CN=NCS(C)(=O)=O + ClCl,1.102,1.076,-18.2
CN=NCS(=O)(=O)CCl + Cl → CN=NCS(C)(=O)=O + ClCl,0.997,0.966,-16.3
NC(=O)CCCS → N#CCCCS + O,0.735,0.238,-4.0
N#CCC(Cl)CS + Cl → N#CCCCS + ClCl,1.260,1.229,-20.8
CCC#N + CCS → N#CCCCS + C,-0.135,-0.041,0.7
CC#N + CCCS → N#CCCCS + C,-0.100,-0.038,0.6
N#CC(Cl)CCS + Cl → N#CCCCS + ClCl,1.047,1.021,-17.3
NCCSCC(N)Cl + Cl → NCCSCCN + ClCl,1.573,1.514,-25.6
CCN + CSCCN → NCCSCCN + C,-0.137,-0.038,0.6
CCSCCN + CN → NCCSCCN + C,-0.198,-0.115,1.9
NCCSC(Cl)CN + Cl → NCCSCCN + ClCl,1.340,1.300,-22.0
NCCS(=O)CCN + O → NCCSCCN + OO,2.283,2.220,-37.5